Distorted molecules: calculated positions (Å) and forces (meV/Å, ±9); atoms in the order of the SMILES, hydrogens last

CO[C@](O)(CC(C)=O)C1CC1

Energy above the relaxed shape: 244 meV

atom  x (Å)   y (Å)   z (Å)   Fx (meV/Å)  Fy (meV/Å)  Fz (meV/Å)
C1    0.501   -1.369  1.934   1143        481         -286
O2    -0.111  -1.174  0.665   211         670         199
C3    0.051   0.138   0.155   239         1368        300
O4    -0.509  1.151   1.000   -915        -1109       -512
C5    -0.679  0.124   -1.181  -66         -1248       271
C6    -2.108  -0.339  -0.960  -1096       1589        346
C7    -2.575  -1.556  -1.673  1160        -748        -284
O8    -2.877  0.328   -0.250  1140        -918        -691
C9    1.512   0.525   -0.041  80          -1125       189
C10   1.890   1.931   -0.321  300         134         543
C11   2.268   1.294   1.029   -70         -184        -2295
H12   0.212   -2.340  2.238   -299        -969        350
H13   1.617   -1.338  1.875   -850        46          -84
H14   0.176   -0.647  2.677   -132        172         -106
H15   -1.487  1.074   0.855   892         214         247
H16   -0.658  1.091   -1.637  -80         658         -103
H17   -0.163  -0.575  -1.838  -15         -9          -29
H18   -1.935  -2.392  -1.285  -587        514         -449
H19   -2.386  -1.468  -2.771  -157        -65         862
H20   -3.610  -1.735  -1.454  -390        -130        -20
H21   2.040   -0.276  -0.571  11          412         218
H22   2.681   2.139   -1.033  -143        -126        123
H23   1.084   2.649   -0.289  46          66          17
H24   3.292   1.050   1.202   424         -153        -19
H25   1.720   1.611   1.852   -844        461         1213

CCCC(=N)c1ccco1

Energy above the relaxed shape: 761 meV

atom  x (Å)   y (Å)   z (Å)   Fx (meV/Å)  Fy (meV/Å)  Fz (meV/Å)
C1    -1.062  -3.282  -0.442  -2          -9          20
C2    0.089   -2.298  -0.584  8           11          28
C3    -0.305  -0.908  -0.117  -36         4           -19
C4    0.796   0.112   -0.224  -65         0           10
N5    1.946   -0.216  -0.671  21          35          3
C6    0.451   1.468   0.209   -457        402         233
C7    -0.697  2.021   0.696   -616        1815        628
C8    -0.492  3.490   0.983   8188        -8175       -4487
C9    0.883   3.579   0.580   -2564       731         968
O10   1.426   2.418   0.135   -484        630         301
H11   -1.382  -3.365  0.598   -1          8           -18
H12   -0.773  -4.276  -0.780  -6          -1          -5
H13   -1.925  -2.967  -1.030  7           -1          5
H14   0.953   -2.636  -0.011  -9          -4          -5
H15   0.420   -2.246  -1.620  7           -2          -20
H16   -0.642  -0.942  0.924   3           -4          -6
H17   -1.164  -0.548  -0.694  26          -10         21
H18   2.564   0.595   -0.676  0           -10         2
H19   -1.627  1.506   0.861   24          -164        -49
H20   -1.077  4.151   1.324   -4218       4776        2454
H21   1.537   4.431   0.584   171         -31         -64

COC/C(O)=C/c1ccc(C#N)cc1

Energy above the relaxed shape: 400 meV

atom  x (Å)   y (Å)   z (Å)   Fx (meV/Å)  Fy (meV/Å)  Fz (meV/Å)
C1    2.780   2.783   0.737   -1808       1980        120
O2    1.524   3.358   1.279   961         -1376       -155
C3    0.733   2.313   1.857   425         73          -893
C4    0.167   1.408   0.795   21          293         -196
O5    -0.244  2.079   -0.320  5           -164        226
C6    0.047   0.078   0.956   -594        1270        -933
C7    -0.601  -0.860  0.056   1090        -67         101
C8    -1.128  -0.558  -1.194  -606        2323        -908
C9    -1.676  -1.523  -2.000  -107        -359        89
C10   -1.677  -2.862  -1.626  35          -600        174
C11   -2.234  -3.891  -2.473  1690        3413        2675
N12   -2.612  -4.694  -3.163  -1538       -3061       -2566
C13   -1.089  -3.205  -0.421  740         211         1535
C14   -0.525  -2.192  0.406   -853        -1906       -176
H15   3.263   3.657   0.314   364         -182        32
H16   2.542   2.088   -0.037  -68         -628        -503
H17   3.338   2.336   1.523   528         -346        626
H18   1.281   1.700   2.561   264         61          328
H19   -0.063  2.831   2.344   -617        268         499
H20   0.087   2.985   -0.239  25          -85         73
H21   0.446   -0.293  1.858   304         -503        847
H22   -1.176  0.513   -1.556  146         -1540       626
H23   -2.145  -1.268  -2.913  -237        369         -786
H24   -1.061  -4.239  -0.051  -42         473         -415
H25   -0.090  -2.480  1.368   -133        82          -420

C=C(/C=C/N)CC(=O)O

Energy above the relaxed shape: 4529 meV

atom  x (Å)   y (Å)   z (Å)   Fx (meV/Å)  Fy (meV/Å)  Fz (meV/Å)
C1    0.284   2.137   0.768   -4409       11150       -876
C2    0.298   1.028   0.257   -858        -8129       -3241
C3    -0.352  0.470   -1.085  -923        6711        3834
C4    -0.180  -0.739  -1.515  -3571       2896        -5724
N5    -0.772  -0.863  -2.893  3208        -3251       2652
C6    1.069   0.061   1.142   858         -3308       -9513
C7    0.300   -1.137  1.464   -2236       -5601       296
O8    0.234   -2.359  1.038   999         5237        1187
O9    -0.567  -0.803  2.476   2164        2484        -1359
H10   0.562   2.534   1.659   1532        -88         2694
H11   -0.360  3.118   0.336   1588        -2721       170
H12   -1.183  1.398   -1.573  2915        -3160       1162
H13   0.225   -1.520  -1.032  1614        -2651       1068
H14   -1.130  -1.790  -2.889  -587        -702        -802
H15   -1.441  -0.227  -3.182  -1328       1599        87
H16   1.987   -0.087  0.362   -1760       -812        2042
H17   1.475   0.414   1.927   2292        2996        5584
H18   -0.969  -1.583  2.728   -1497       -2651       737

C[S@](=O)[C@H]1O[C@@H]1CC#N

Energy above the relaxed shape: 463 meV

atom  x (Å)   y (Å)   z (Å)   Fx (meV/Å)  Fy (meV/Å)  Fz (meV/Å)
C1    -0.316  2.686   -0.965  -79         -99         -190
S2    -0.993  1.616   0.307   -4201       -1652       -7176
O3    -0.310  1.882   1.452   4279        1774        7607
C4    -0.280  0.105   -0.384  -184        5           -225
O5    1.136   0.070   -0.489  113         -24         38
C6    0.503   -0.733  0.513   -27         46          -16
C7    0.607   -2.221  0.293   5           -12         31
C8    -0.451  -2.934  1.008   71          42          -50
N9    -1.299  -3.476  1.574   -59         -38         40
H10   -0.598  3.702   -0.701  -7          10          -3
H11   -0.742  2.415   -1.930  27          47          -22
H12   0.766   2.571   -0.962  18          7           -9
H13   -0.839  -0.318  -1.213  26          -61         -12
H14   0.647   -0.365  1.523   21          -44         -11
H15   1.574   -2.579  0.644   5           -10         1
H16   0.535   -2.440  -0.771  -9          9           -2

C#CC/C=[O+]\[O-]

Energy above the relaxed shape: 268 meV

atom  x (Å)   y (Å)   z (Å)   Fx (meV/Å)  Fy (meV/Å)  Fz (meV/Å)
C1    0.351   0.260   -2.412  1661        789         -4107
C2    0.009   -0.019  -1.313  -535        59          760
C3    -0.451  -0.262  0.009   1953        -1111       1232
C4    0.470   0.321   1.040   247         452         -1967
O5    0.184   0.163   2.237   974         409         1766
O6    -0.877  -0.568  2.581   -734        -335        -134
H7    0.754   0.465   -3.446  -875        -378        2021
H8    -0.425  -1.347  0.229   -431        335         -25
H9    -1.417  0.101   0.219   -1385       284         198
H10   1.395   0.903   0.832   -875        -503        255